**Calculated geometry of CC(=O)C[C@H]1CC[C@@H](c2cccs2)C1, C12H16OS (isolated molecules, Å, at the energy minimum)**

Rotational constants (GHz): 2.033, 0.238, 0.229

30
CC(=O)C[C@H]1CC[C@@H](c2cccs2)C1 C12H16OS
C 0.6748 4.2489 2.3543
C -0.0453 2.9408 2.1464
O -1.1568 2.7463 2.5878
C 0.7056 1.8804 1.3689
C -0.1339 0.6750 0.9972
C -1.2907 0.9888 0.0270
C -1.4490 -0.2602 -0.8676
C -0.4488 -1.2980 -0.3173
C 0.0069 -2.3187 -1.3076
C -0.2446 -3.6629 -1.3088
C 0.3271 -4.3441 -2.4205
C 1.0071 -3.5018 -3.2496
S 0.9572 -1.8854 -2.6821
C 0.6517 -0.4196 0.2811
H 0.8551 4.7250 1.3898
H 1.6484 4.0728 2.8120
H 0.0812 4.9053 2.9825
H 1.5620 1.5846 1.9851
H 1.1328 2.3431 0.4730
H -0.5560 0.2555 1.9137
H -1.0369 1.8593 -0.5821
H -2.1980 1.2373 0.5712
H -2.4643 -0.6525 -0.8753
H -1.1879 -0.0292 -1.9009
H -0.9250 -1.8449 0.5018
H -0.8239 -4.1453 -0.5352
H 0.2379 -5.4052 -2.5943
H 1.5374 -3.7404 -4.1556
H 1.3286 -0.9720 0.9328
H 1.2473 0.0172 -0.5280